Calculated electron affinities of radicals (gas phase, 298.15 K, from a machine-learned potential, ±1.9 kJ/mol):

{"radical": "[CH2]C(=O)n1ncc(O)n1", "anion": "[CH2-]C(=O)n1ncc(O)n1", "electron_affinity_kj_per_mol": 227.3}
{"radical": "[CH2]C(=O)n1nccn1", "anion": "[CH2-]C(=O)n1nccn1", "electron_affinity_kj_per_mol": 228.6}
{"radical": "[CH2]C(=O)c1sncc1C", "anion": "[CH2-]C(=O)c1sncc1C", "electron_affinity_kj_per_mol": 235.0}
{"radical": "[CH2]C(=O)c1ncn[nH]1", "anion": "[CH2-]C(=O)c1ncn[nH]1", "electron_affinity_kj_per_mol": 243.9}
{"radical": "[CH2]C(=O)c1ncno1", "anion": "[CH2-]C(=O)c1ncno1", "electron_affinity_kj_per_mol": 249.3}
{"radical": "[CH2]C(=O)c1nnn[nH]1", "anion": "[CH2-]C(=O)c1nnn[nH]1", "electron_affinity_kj_per_mol": 274.4}
{"radical": "CC(=O)n1ncc([O])n1", "anion": "CC(=O)n1ncc([O-])n1", "electron_affinity_kj_per_mol": 295.2}
{"radical": "CC(=O)C1=NC=N[N]1", "anion": "CC(=O)c1ncn[n-]1", "electron_affinity_kj_per_mol": 381.9}
{"radical": "CC(=O)C1=NN=N[N]1", "anion": "CC(=O)c1nnn[n-]1", "electron_affinity_kj_per_mol": 442.3}